Bond dissociation enthalpy by substituent (calculated, gas phase, 298.15 K, ±0.02 eV)

substituent    molecule                        product                                 bond dissociation enthalpy (eV)
acetoxy        CC(=O)OCNC(=O)c1cccc(O)c1       CC(=O)OCNC(=O)c1[c]c(O)ccc1 + [H]       4.885
cyano          N#CCNC(=O)c1cccc(O)c1           N#CCNC(=O)c1[c]c(O)ccc1 + [H]           4.892
dimethylamino  CN(C)CNC(=O)c1cccc(O)c1         CN(C)CNC(=O)c1[c]c(O)ccc1 + [H]         4.901
nitro          O=C(NC[N+](=O)[O-])c1cccc(O)c1  O=C(NC[N+](=O)[O-])c1[c]c(O)ccc1 + [H]  4.905
methoxy        COCNC(=O)c1cccc(O)c1            COCNC(=O)c1[c]c(O)ccc1 + [H]            4.924

substituent     molecule                 product                           bond dissociation enthalpy (eV)
mercapto        CC(=O)NCCC(C)S           CC(=O)N[CH]CC(C)S + [H]           3.981
ethyl           CCC(C)CCNC(C)=O          CCC(C)C[CH]NC(C)=O + [H]          4.018
methylsulfonyl  CC(=O)NCCC(C)S(C)(=O)=O  CC(=O)N[CH]CC(C)S(C)(=O)=O + [H]  4.021
chloro          CC(=O)NCCC(C)Cl          CC(=O)N[CH]CC(C)Cl + [H]          4.058
carboxy         CC(=O)NCCC(C)C(=O)O      CC(=O)N[CH]CC(C)C(=O)O + [H]      4.120

substituent     molecule                       product                                bond dissociation enthalpy (eV)
trimethylsilyl  CC(C)(C)c1ccc([Si](C)(C)C)cc1  CC(C)(C)c1c[c]c([Si](C)(C)C)cc1 + [H]  4.784
ethyl           CCc1ccc(C(C)(C)C)cc1           CCc1[c]cc(C(C)(C)C)cc1 + [H]           4.862
phenyl          CC(C)(C)c1ccc(-c2ccccc2)cc1    CC(C)(C)c1c[c]c(-c2ccccc2)cc1 + [H]    4.864
benzyl          CC(C)(C)c1ccc(Cc2ccccc2)cc1    CC(C)(C)c1c[c]c(Cc2ccccc2)cc1 + [H]    4.868
amino           CC(C)(C)c1ccc(N)cc1            CC(C)(C)c1c[c]c(N)cc1 + [H]            4.894